**Calculated reaction enthalpies from bond strengths (isolated molecules, 298.15 K, bond dissociation enthalpies in kcal/mol, ±0.4 kcal/mol)**

NCCCl + ClCl (chlorine) → NCl + ClCCCl; broken N-C in NCCCl 86.2, Cl-Cl in ClCl (chlorine) 57.8; formed N-Cl in NCl 61.3, C-Cl in ClCCCl 83.6; ΔH 144.0 - 144.9 = -0.9 kcal/mol